## Geometry (calculated, gas phase, Å, at the energy minimum)

20
C7H8F3NO
H 0.9887 -4.3182 -0.4979
C 0.8164 -3.5420 0.2323
H 0.6108 -1.9885 -1.1781
H 0.1561 2.8124 -2.4414
H -0.5595 2.6785 -0.1919
C -0.1326 0.9347 1.8554
F 0.1085 0.3187 3.0127
N -0.7713 2.4569 -2.2494
F -1.4059 1.3592 1.8985
C 0.6027 -2.2721 -0.1379
C 0.0917 0.6962 -0.6948
O 0.7338 0.2305 -1.6131
C 0.3675 -1.2506 0.8641
C -0.8122 1.9042 -0.9158
F 0.6374 2.0345 1.8294
C 0.1321 0.0607 0.6625
H -1.8315 1.5950 -0.6728
H 0.3580 -1.6037 1.8882
H -0.9194 1.7199 -2.9264
H 0.8289 -3.8263 1.2765

Structure: C=C/C=C(\C(=O)CN)C(F)(F)F